# Proton affinities, calculated (isolated molecules, 298.15 K, machine-learned potential, ±0.5 kcal/mol)

## NC(O)C(=O)OCF

| ion formed | atom | proton affinity (kcal/mol) |
| --- | --- | --- |
| [NH3+]C(O)C(=O)OCF | N | 208.1 |
| NC(O)C(=[OH+])OCF | O | 196.1 |

## CCCNCOC

| ion formed | atom | proton affinity (kcal/mol) |
| --- | --- | --- |
| CCC[NH2+]COC | N | 223.8 |

## c1nncc2sncc12

| ion formed | atom | proton affinity (kcal/mol) |
| --- | --- | --- |
| c1nsc2cn[nH+]cc12 | N | 218.7 |
| c1n[nH+]cc2sncc12 | N | 217.3 |
| c1nncc2s[nH+]cc12 | N | 198.1 |